## Vibrations (computed, isolated molecules, harmonic)

### c1ccc2cc(CC3CCCC3)ccc2c1, C16H18

Frequencies (harmonic, cm-1): 5, 28, 42, 60, 128, 164, 181, 234, 289, 295, 397, 412, 418, 479, 494, 518, 525, 580, 625, 631, 665, 737, 756, 767, 782, 783, 827, 833, 858, 873, 895, 903, 909, 925, 968, 969, 976, 982, 983, 996, 1002, 1038, 1058, 1097, 1124, 1142, 1150, 1160, 1175, 1195, 1210, 1226, 1233, 1257, 1268, 1278, 1289, 1299, 1315, 1332, 1340, 1344, 1367, 1390, 1396, 1401, 1420, 1474, 1488, 1489, 1500, 1501, 1507, 1525, 1550, 1621, 1647, 1682, 3000, 3020, 3021, 3028, 3053, 3065, 3069, 3087, 3094, 3103, 3117, 3161, 3165, 3172, 3176, 3184, 3191, 3204
Zero-point energy: 186.3 kcal/mol
Entropy at 298.15 K (vibrations below 60 cm^-1 counted as 60): 486.4 J/(mol K)
Rotational constants (GHz): 1.405, 0.245, 0.231

### c1ccc2cc(CNC3C[C@@H]4CCCCC[C@H]4C3)ccc2c1, C21H27N

Frequencies (harmonic, cm-1): 16, 26, 36, 54, 74, 118, 144, 182, 186, 210, 242, 275, 285, 294, 308, 335, 361, 378, 402, 408, 433, 469, 479, 485, 504, 510, 523, 562, 614, 627, 646, 707, 736, 749, 756, 780, 782, 786, 803, 821, 827, 842, 864, 871, 893, 908, 913, 931, 949, 961, 968, 975, 981, 994, 995, 999, 1016, 1029, 1036, 1048, 1078, 1081, 1092, 1104, 1122, 1134, 1146, 1157, 1164, 1173, 1173, 1185, 1220, 1225, 1228, 1235, 1249, 1264, 1269, 1286, 1290, 1303, 1306, 1316, 1329, 1337, 1342, 1359, 1360, 1375, 1382, 1389, 1390, 1392, 1396, 1398, 1409, 1416, 1420, 1472, 1477, 1483, 1486, 1488, 1492, 1496, 1501, 1504, 1508, 1510, 1550, 1620, 1645, 1680, 2956, 2964, 3004, 3008, 3010, 3012, 3018, 3024, 3025, 3038, 3046, 3050, 3052, 3060, 3062, 3070, 3076, 3087, 3099, 3163, 3169, 3174, 3178, 3183, 3190, 3204, 3538
Zero-point energy: 274.4 kcal/mol
Entropy at 298.15 K (vibrations below 60 cm^-1 counted as 60): 574.1 J/(mol K)
Rotational constants (GHz): 0.404, 0.221, 0.167

### c1ccc2cc(CN[C@@H]3C[C@H]4CCCCC[C@H]4C3)ccc2c1, C21H27N

Frequencies (harmonic, cm-1): 16, 17, 26, 41, 77, 121, 134, 180, 185, 208, 223, 248, 266, 286, 312, 330, 358, 376, 400, 402, 432, 463, 483, 499, 503, 508, 522, 560, 607, 629, 651, 687, 739, 750, 761, 781, 783, 818, 822, 832, 839, 853, 868, 872, 896, 902, 910, 916, 957, 967, 970, 971, 978, 986, 996, 1006, 1015, 1027, 1038, 1047, 1071, 1082, 1095, 1113, 1132, 1141, 1147, 1159, 1164, 1171, 1185, 1195, 1209, 1228, 1230, 1236, 1239, 1242, 1276, 1283, 1290, 1294, 1310, 1320, 1325, 1340, 1348, 1362, 1372, 1380, 1386, 1387, 1391, 1394, 1399, 1400, 1402, 1405, 1426, 1474, 1478, 1485, 1487, 1488, 1489, 1499, 1504, 1508, 1509, 1514, 1549, 1622, 1648, 1683, 2956, 2957, 3006, 3009, 3012, 3012, 3013, 3023, 3030, 3032, 3041, 3050, 3051, 3057, 3061, 3062, 3066, 3079, 3094, 3160, 3172, 3172, 3176, 3191, 3195, 3204, 3500
Zero-point energy: 274.3 kcal/mol
Entropy at 298.15 K (vibrations below 60 cm^-1 counted as 60): 579.5 J/(mol K)
Rotational constants (GHz): 0.764, 0.099, 0.094

### c1ccc2cc(CN[C@H]3C[C@H]4CCCCC[C@H]4C3)ccc2c1, C21H27N

Frequencies (harmonic, cm-1): 14, 16, 28, 47, 71, 108, 127, 177, 182, 221, 235, 248, 279, 304, 322, 332, 366, 390, 401, 401, 446, 466, 479, 493, 506, 512, 522, 551, 579, 606, 626, 656, 705, 710, 753, 780, 782, 807, 821, 838, 840, 854, 871, 872, 890, 905, 908, 917, 962, 968, 970, 988, 990, 996, 1000, 1005, 1012, 1036, 1038, 1059, 1073, 1087, 1099, 1112, 1138, 1141, 1155, 1158, 1160, 1170, 1190, 1197, 1223, 1227, 1231, 1233, 1239, 1266, 1272, 1280, 1288, 1289, 1306, 1308, 1333, 1340, 1350, 1364, 1366, 1376, 1385, 1389, 1392, 1394, 1398, 1402, 1403, 1404, 1425, 1474, 1482, 1486, 1488, 1489, 1497, 1498, 1501, 1505, 1508, 1512, 1550, 1623, 1647, 1682, 2975, 2994, 2998, 3005, 3010, 3012, 3014, 3014, 3015, 3028, 3032, 3052, 3054, 3056, 3061, 3064, 3067, 3083, 3100, 3156, 3172, 3173, 3176, 3192, 3197, 3205, 3509
Zero-point energy: 274.3 kcal/mol
Entropy at 298.15 K (vibrations below 60 cm^-1 counted as 60): 580.2 J/(mol K)
Rotational constants (GHz): 0.569, 0.117, 0.109

### c1ccc2cc(CN[C@@H]3CCCCS3)ccc2c1, C16H19NS

Frequencies (harmonic, cm-1): 18, 27, 37, 82, 119, 137, 181, 199, 245, 274, 290, 319, 355, 389, 400, 402, 424, 454, 481, 495, 514, 522, 580, 626, 646, 662, 697, 713, 752, 779, 782, 796, 831, 841, 854, 874, 888, 896, 911, 947, 968, 970, 980, 985, 996, 1004, 1038, 1046, 1059, 1094, 1107, 1144, 1151, 1159, 1169, 1174, 1197, 1200, 1231, 1255, 1259, 1273, 1285, 1289, 1292, 1319, 1337, 1374, 1382, 1393, 1395, 1398, 1401, 1425, 1471, 1475, 1480, 1487, 1496, 1501, 1503, 1514, 1550, 1623, 1648, 1683, 3002, 3019, 3022, 3029, 3035, 3041, 3068, 3075, 3076, 3083, 3105, 3164, 3172, 3173, 3176, 3192, 3193, 3205, 3520
Zero-point energy: 198.7 kcal/mol
Entropy at 298.15 K (vibrations below 60 cm^-1 counted as 60): 521.2 J/(mol K)
Rotational constants (GHz): 0.710, 0.199, 0.187

### c1ccc2cc(COc3cnc4ccccc4n3)ccc2c1, C19H14N2O

Frequencies (harmonic, cm-1): 15, 20, 36, 77, 112, 137, 178, 182, 206, 278, 293, 334, 386, 399, 413, 423, 450, 474, 486, 495, 523, 529, 543, 559, 592, 623, 627, 666, 694, 717, 739, 766, 776, 782, 785, 789, 804, 832, 872, 885, 894, 910, 925, 934, 969, 970, 976, 982, 985, 997, 1001, 1028, 1034, 1039, 1046, 1140, 1146, 1153, 1160, 1173, 1196, 1226, 1231, 1241, 1277, 1290, 1294, 1302, 1339, 1369, 1392, 1396, 1401, 1423, 1428, 1448, 1475, 1493, 1508, 1511, 1544, 1551, 1621, 1623, 1629, 1648, 1660, 1683, 3081, 3140, 3171, 3174, 3177, 3179, 3180, 3186, 3189, 3193, 3196, 3205, 3206, 3213
Zero-point energy: 178.2 kcal/mol
Entropy at 298.15 K (vibrations below 60 cm^-1 counted as 60): 532.9 J/(mol K)
Rotational constants (GHz): 0.483, 0.176, 0.144